# Bond lengths and angles (calculated, isolated molecules, atoms numbered as in the SMILES, hydrogens last)

## COC(=O)c1nccn1[C@H](O)c1cnnc(C(C)(C)C)n1

| bond | length (Å) |
| --- | --- |
| C1-O2 | 1.435 |
| O2-C3 | 1.320 |
| C3=O4 | 1.219 |
| C3-C5 | 1.468 |
| C5:N6 | 1.317 |
| N6:C7 | 1.364 |
| C7:C8 | 1.372 |
| C8:N9 | 1.366 |
| N9-C10 | 1.456 |
| C10-O11 | 1.387 |
| C10-C12 | 1.523 |
| C12:C13 | 1.400 |
| C13:N14 | 1.321 |
| N14:N15 | 1.339 |
| N15:C16 | 1.329 |
| C16-C17 | 1.514 |
| C17-C18 | 1.524 |
| C17-C19 | 1.534 |
| C17-C20 | 1.531 |
| C16:N21 | 1.349 |
| N9:C5 | 1.370 |
| N21:C12 | 1.313 |

| angle | value (degrees) |
| --- | --- |
| C1-O2-C3 | 114.7 |
| O2-C3-O4 | 123.7 |
| O2-C3-C5 | 112.6 |
| O4-C3-C5 | 123.7 |
| C3-C5-N6 | 125.5 |
| C3-C5-N9 | 122.4 |
| N6-C5-N9 | 112.1 |
| C5-N6-C7 | 105.2 |
| N6-C7-C8 | 110.3 |
| C7-C8-N9 | 106.3 |
| C8-N9-C10 | 124.3 |
| C8-N9-C5 | 106.0 |
| C10-N9-C5 | 129.1 |
| N9-C10-O11 | 113.5 |

## C1=C(C2CCC2)CCC1

| bond | length (Å) |
| --- | --- |
| C1=C2 | 1.337 |
| C2-C3 | 1.484 |
| C3-C4 | 1.544 |
| C4-C5 | 1.544 |
| C5-C6 | 1.544 |
| C2-C7 | 1.511 |
| C7-C8 | 1.537 |
| C8-C9 | 1.539 |
| C9-C1 | 1.506 |
| C6-C3 | 1.554 |

| angle | value (degrees) |
| --- | --- |
| C2-C1-C9 | 112.1 |
| C1-C2-C3 | 127.9 |
| C1-C2-C7 | 110.8 |
| C3-C2-C7 | 121.3 |
| C2-C3-C4 | 120.5 |
| C2-C3-C6 | 118.4 |
| C4-C3-C6 | 88.0 |
| C3-C4-C5 | 88.3 |
| C4-C5-C6 | 88.4 |
| C5-C6-C3 | 88.0 |
| C2-C7-C8 | 103.2 |
| C7-C8-C9 | 105.0 |
| C8-C9-C1 | 102.7 |